Calculated conformers (gas phase, atoms numbered as in the SMILES, hydrogens last, ±0.4 kJ/mol):

CC(C)(C)[C@@H]1CCCN(C#N)[C@@H]2CCCC[C@@H]3CC[C@]32C1

conformer: shape, energy above the lowest (kJ/mol)
1: C1-C2-C5-C6 63°, 0.0
2: C1-C2-C5-C6 81°, 4.2
3: C1-C2-C5-C6 -176°, 4.2

CC(C)(C)[C@@H]1CCCN(C#N)[C@@H]2CCCC[C@H]3CC[C@]32C1

1: C1-C2-C5-C6 72°, 0.0
2: C1-C2-C5-C6 82°, 11.3
3: C1-C2-C5-C6 66°, 13.1
4: C1-C2-C5-C6 -161°, 18.7

CC(C)(C)[C@@H]1CCCN(C#N)[C@H]2CCCC[C@@H]3CC[C@@]32C1

1: C1-C2-C5-C6 177°, 0.0
2: C1-C2-C5-C6 -53°, 9.5
3: C1-C2-C5-C6 -61°, 10.7

CC(C)(C)[C@@H]1CCCN1

1: C1-C2-C5-C6 57°, 0.0
2: C1-C2-C5-C6 -58°, 6.2

CC(C)(C)[C@@H]1CCCc2coc(CCO)c21

1: C1-C2-C5-C6 67°; O11-C12-C13-C14 63°; C12-C13-C14-O15 61°; C13-C14-O15-H38 -54°, 0.0
2: C1-C2-C5-C6 81°; O11-C12-C13-C14 52°; C12-C13-C14-O15 -72°; C13-C14-O15-H38 53°, 3.5
3: C1-C2-C5-C6 -55°; O11-C12-C13-C14 51°; C12-C13-C14-O15 178°; C13-C14-O15-H38 176°, 6.0
4: C1-C2-C5-C6 81°; O11-C12-C13-C14 53°; C12-C13-C14-O15 -180°; C13-C14-O15-H38 -65°, 10.3

CC(C)(C)[C@@H]1CCN[C@H](C#Cc2cnccn2)C1

1: C1-C2-C5-C6 -57°; C2 on C5 equatorial; C10 on C9 equatorial, 0.0
2: C1-C2-C5-C6 62°; C2 on C5 equatorial; C10 on C9 equatorial, 3.9
3: C1-C2-C5-C6 71°, 19.0
4: C1-C2-C5-C6 -69°, 21.3
5: C1-C2-C5-C6 -167°, 24.6